# Enthalpies of isomers of C7H6N2O (computed, isolated molecules, 298.15 K, machine-learned potential, ±1.9 kJ/mol)

| isomer | relative enthalpy (kJ/mol) |
| --- | --- |
| C#Cc1cnc(OC)cn1 | 177.4 |
| C=Cc1cnc(C=O)cn1 | 59.0 |
| COc1ccnc(C#N)c1 | 34.8 |
| N#Cc1ccc(CO)cn1 | 19.3 |
| N#Cc1cc(CO)ccn1 | 17.0 |
| COc1cc(C#N)ccn1 | 8.8 |
| N#Cc1ccnc(CO)c1 | 3.4 |
| N#Cc1ccc(CO)nc1 | 0.0 |